Isomers (computed, isolated molecules, 298.15 K)

**C10H13N5OSi (±0.3 kcal/mol)**

isomer: enthalpy above the lowest of these (kcal/mol)
- C[Si](C)(C)c1cccc(/C=N/c2nnon2)n1: 0.0
- C[Si](C)(C)c1cccc(/C=N\c2nnon2)n1: 4.3

**C11H14O (±0.2 kcal/mol)**

- COC/C=C/Cc1ccccc1: 0.0
- COC/C=C\Cc1ccccc1: 1.6

**C4H7F3N2O (±0.5 kcal/mol)**

- CNC(=O)NCC(F)(F)F: 0.0
- CNC(=O)[C@H](N)C(F)(F)F: 6.5
- FC(F)(F)OC1CNNC1: 46.2
- NC[C@H]1C[N@]1OC(F)(F)F: 75.1

**C12H13FO2 (±0.2 kcal/mol)**

- C=C(CO)CO/C=C\c1ccc(F)cc1: 0.0
- C=C(CO)CO/C=C/c1ccc(F)cc1: 0.6